Heats of reaction (calculated, isolated molecules, 298.15 K, ±3 kJ/mol)

reaction	heat of reaction (kJ/mol)	Gibbs energy of reaction (kJ/mol)
Cc1ccc(C(CC2CO2)N=O)c([N+](=O)[O-])c1 + water, O ⇌ Cc1ccc(C(CC2CO2)N=O)cc1 + nitric acid, O[N+](=O)[O-]	113	106
Cc1ccc(C(CC2CO2)N=O)cc1Cl + hydrogen chloride, Cl ⇌ Cc1ccc(C(CC2CO2)N=O)cc1 + chlorine, ClCl	126	121
C=CCc1cc(O)ncc1[N+](=O)[O-] + water, O ⇌ C=CCc1ccnc(O)c1 + nitric acid, O[N+](=O)[O-]	113	106
CC(Br)Cc1ccnc(O)c1 ⇌ C=CCc1ccnc(O)c1 + hydrogen bromide, Br	82	36
CC(=O)OCC(N)c1ccc(C)c([N+](=O)[O-])c1 + water, O ⇌ CC(=O)OCC(N)c1ccc(C)cc1 + nitric acid, O[N+](=O)[O-]	121	110
acetic acid, CC(=O)O + Cc1ccc(C(N)CO)cc1 ⇌ CC(=O)OCC(N)c1ccc(C)cc1 + water, O	-14	-8
CC(=O)OC=C(O)Cc1ccc(F)cc1 ⇌ CC(=O)OC=C=Cc1ccc(F)cc1 + water, O	110	62
CC(=O)OCC(Cl)=Cc1ccc(F)cc1 ⇌ CC(=O)OC=C=Cc1ccc(F)cc1 + hydrogen chloride, Cl	113	65
COC(O)(CC(C1CCCC1)N(C)N)n1ccnc1 ⇌ CN(N)C(CC(=O)n1ccnc1)C1CCCC1 + methanol, CO	9	-51
CC(=O)n1ccnc1 + CC(C1CCCC1)N(C)N ⇌ CN(N)C(CC(=O)n1ccnc1)C1CCCC1 + methane, C	-11	2
CSc1cc(Cl)c(C(F)(F)F)nn1 + hydrogen chloride, Cl ⇌ CSc1ccc(C(F)(F)F)nn1 + chlorine, ClCl	106	103
CSc1nnc(C(F)(F)F)cc1[N+](=O)[O-] + water, O ⇌ CSc1ccc(C(F)(F)F)nn1 + nitric acid, O[N+](=O)[O-]	95	86
O=CCC1COCCC(Br)C1 + hydrogen, [H][H] ⇌ OCCC1COCCC(Br)C1	-68	-32
NC1CCOCC(CCO)C1 + hydrogen bromide, Br ⇌ OCCC1COCCC(Br)C1 + ammonia, N	-19	-26
CC(C)(C)c1cc([N+](=O)[O-])cc2cc(C=O)[nH]c12 + water, O ⇌ CC(C)(C)c1cccc2cc(C=O)[nH]c12 + nitric acid, O[N+](=O)[O-]	134	128
CC(C)(C)c1cccc2cc(C=NO)[nH]c12 + water, O ⇌ CC(C)(C)c1cccc2cc(C=O)[nH]c12 + hydroxylamine, NO	53	46